Bonds broken and formed (computed, gas phase, 298.15 K, bond dissociation enthalpies in kcal/mol, from a machine-learned potential, ±0.5 kcal/mol):

CC(=O)CC(S)N=O + hydrogen sulfide, S -> O=NC(S)CS + acetaldehyde, CC=O: ΔH 11.3 kcal/mol
  broken: C-C in CC(=O)CC(S)N=O 83.0, S-H in hydrogen sulfide, S 90.9
  formed: C-S in O=NC(S)CS 73.5, C-H in acetaldehyde, CC=O 89.1